Bonds broken and formed (computed, isolated molecules, 298.15 K, bond dissociation enthalpies in kJ/mol, machine-learned potential, ±2 kJ/mol):

CC1CCCC1ON=O + Br -> O=NOC1CCCC1Br + C; broken C-C in CC1CCCC1ON=O 364.2, Br-H in Br 364.7; formed C-Br in O=NOC1CCCC1Br 288.5, C-H in C 438.0; ΔH 728.9 - 726.5 = 2.4 kJ/mol